## Conformers of OCc1ccc(Cc2ccccc2)s1, calculated (isolated molecules, atoms numbered as in the SMILES, hydrogens last, machine-learned potential, ±0.4 kJ/mol)

conformer,shape,relative energy (kJ/mol)
1,H15-O1-C2-C3 51°; O1-C2-C3-C4 -119°; C5-C6-C7-C8 1°; C6-C7-C8-C9 90°,0.0
2,H15-O1-C2-C3 -50°; O1-C2-C3-C4 120°; C5-C6-C7-C8 128°; C6-C7-C8-C9 113°,0.5
3,H15-O1-C2-C3 48°; O1-C2-C3-C4 89°; C5-C6-C7-C8 -120°; C6-C7-C8-C9 -119°,2.8
4,H15-O1-C2-C3 53°; O1-C2-C3-C4 92°; C5-C6-C7-C8 120°; C6-C7-C8-C9 117°,3.2
5,H15-O1-C2-C3 54°; O1-C2-C3-C4 41°; C5-C6-C7-C8 -95°; C6-C7-C8-C9 -91°,6.1